Reaction enthalpies from bond strengths, calculated (isolated molecules, 298.15 K, bond dissociation enthalpies in kcal/mol, machine-learned potential, ±0.6 kcal/mol)

CSCNC(=O)C(CC1CC1)C(N)=O + ammonia (N) → NCNC(=O)C(CC1CC1)C(N)=O + methanethiol (CS): ΔH 8.1 kcal/mol
  broken: C-S in CSCNC(=O)C(CC1CC1)C(N)=O 66.8, N-H in ammonia (N) 107.2
  formed: C-N in NCNC(=O)C(CC1CC1)C(N)=O 79.8, S-H in methanethiol (CS) 86.1

O=CCC(=O)Nc1ccccc1 + bromine (BrBr) → O=CBr + O=C(CBr)Nc1ccccc1: ΔH -7.5 kcal/mol
  broken: C-C in O=CCC(=O)Nc1ccccc1 80.1, Br-Br in bromine (BrBr) 46.0
  formed: C-Br in O=CBr 67.7, C-Br in O=C(CBr)Nc1ccccc1 65.9

O=C(O)c1ccnc(C(F)(F)F)n1 + water (O) → Oc1ccnc(C(F)(F)F)n1 + formic acid (O=CO): ΔH 2.9 kcal/mol
  broken: C-C in O=C(O)c1ccnc(C(F)(F)F)n1 100.0, O-H in water (O) 118.6
  formed: C-O in Oc1ccnc(C(F)(F)F)n1 117.3, C-H in formic acid (O=CO) 98.4